**Enthalpies of isomers (calculated, gas phase, 298.15 K, from a machine-learned potential, ±1.7 kJ/mol)**

C5H8ClF3O2:

isomer: ΔH relative to the lowest isomer listed (kJ/mol)
FC(F)(F)COCOCCCl: 17.9
COC[C@@H](Cl)COC(F)(F)F: 0.0

C14H14N4O3S:

O=C(OCCNc1ccccc1)Sc1nnccc1/C=N\O: 19.7
O=C(OCCNc1ccccc1)Sc1nnccc1/C=N/O: 0.0